# Bond lengths and angles, computed (gas phase, atoms numbered as in the SMILES, hydrogens last)

## O=C(C[SiH3])[C@H](O)Cc1ccccc1

bond	length (Å)
O1=C2	1.216
C2-C3	1.491
C3-Si4	1.888
C2-C5	1.525
C5-O6	1.403
C5-C7	1.541
C7-C8	1.502
C8:C9	1.396
C9:C10	1.390
C10:C11	1.392
C11:C12	1.390
C12:C13	1.391
C13:C8	1.394

angle	value (degrees)
O1-C2-C3	122.6
O1-C2-C5	118.4
C3-C2-C5	119.0
C2-C3-Si4	110.2
C2-C5-O6	109.4
C2-C5-C7	110.7
O6-C5-C7	109.6
C5-C7-C8	114.2
C7-C8-C9	120.4
C7-C8-C13	120.9
C9-C8-C13	118.6
C8-C9-C10	120.8
C9-C10-C11	120.1
C10-C11-C12	119.6

## COC(=O)c1ncnc2cc3ncncc3cc12

bond	length (Å)
C1-O2	1.435
O2-C3	1.326
C3=O4	1.207
C3-C5	1.507
C5:N6	1.304
N6:C7	1.371
C7:N8	1.300
N8:C9	1.373
C9:C10	1.394
C10:C11	1.391
C11:N12	1.374
N12:C13	1.300
C13:N14	1.377
N14:C15	1.302
C15:C16	1.426
C16:C17	1.391
C17:C18	1.397
C18:C5	1.433
C18:C9	1.429
C16:C11	1.422

angle	value (degrees)
C1-O2-C3	114.3
O2-C3-O4	124.6
O2-C3-C5	111.9
O4-C3-C5	123.5
C3-C5-N6	116.4
C3-C5-C18	120.8
N6-C5-C18	122.8
C5-N6-C7	116.6
N6-C7-N8	127.6
C7-N8-C9	116.7
N8-C9-C10	118.3
N8-C9-C18	121.1
C10-C9-C18	120.7
C9-C10-C11	119.6